Bonds broken and formed (computed, isolated molecules, 298.15 K, bond dissociation enthalpies in kJ/mol, from a machine-learned potential, ±1.9 kJ/mol):

COC(=O)COCO + N -> COC(=O)COCN + O
Broken: C-O in COC(=O)COCO 419, N-H in N 449
Formed: C-N in COC(=O)COCN 374, O-H in O 496
ΔH = 868 - 870 = -2 kJ/mol

C=CCOC(C)=O + F -> CC(=O)OCF + C=C
Broken: C-C in C=CCOC(C)=O 416, F-H in F 570
Formed: C-F in CC(=O)OCF 481, C-H in C=C 462
ΔH = 986 - 943 = 43 kJ/mol

CB(C)CBr + Br -> BrCBr + CBC
Broken: C-B in CB(C)CBr 432, Br-H in Br 365
Formed: C-Br in BrCBr 274, B-H in CBC 434
ΔH = 797 - 708 = 89 kJ/mol